# Enthalpies of homolysis, computed (isolated molecules, 298.15 K, machine-learned potential, ±2 kJ/mol)

## OC1CCCCC1Cc1ccccc1

bond: radicals formed, enthalpy of homolysis (kJ/mol)
C-H: OC1CCCCC1Cc1cc[c]cc1 + [H] (hydrogen atom), 472
C-H: OC1CCCCC1Cc1[c]cccc1 + [H] (hydrogen atom), 470
C-H: OC1CCCCC1Cc1c[c]ccc1 + [H] (hydrogen atom), 470
O-H: [O]C1CCCCC1Cc1ccccc1 + [H] (hydrogen atom), 441
C-C: [CH2]C1CCCCC1O + [c]1ccccc1 (phenyl radical), 433
C-H: OC1[CH]CCCC1Cc1ccccc1 + [H] (hydrogen atom), 417
C-H: OC1CCC[CH]C1Cc1ccccc1 + [H] (hydrogen atom), 415
C-H: OC1CC[CH]CC1Cc1ccccc1 + [H] (hydrogen atom), 414
C-H: OC1C[CH]CCC1Cc1ccccc1 + [H] (hydrogen atom), 414
C-H: OC1CCCC[C]1Cc1ccccc1 + [H] (hydrogen atom), 408
C-O: [OH] (hydroxyl radical) + [CH]1CCCCC1Cc1ccccc1, 402
C-H: O[C]1CCCCC1Cc1ccccc1 + [H] (hydrogen atom), 395
C-H: OC1CCCCC1[CH]c1ccccc1 + [H] (hydrogen atom), 365
C-C: OC1[CH]CCCC1 + [CH2]c1ccccc1 (benzyl radical), 326

## OC1CCCCC1Cl

O-H: [O]C1CCCCC1Cl + [H] (hydrogen atom), 453
C-H: OC1CCC[CH]C1Cl + [H] (hydrogen atom), 420
C-H: OC1[CH]CCCC1Cl + [H] (hydrogen atom), 419
C-H: OC1CC[CH]CC1Cl + [H] (hydrogen atom), 417
C-H: OC1C[CH]CCC1Cl + [H] (hydrogen atom), 415
C-H: OC1CCCC[C]1Cl + [H] (hydrogen atom), 411
C-O: [OH] (hydroxyl radical) + ClC1[CH]CCCC1, 403
C-H: O[C]1CCCCC1Cl + [H] (hydrogen atom), 394
C-Cl: OC1[CH]CCCC1 + [Cl] (chlorine atom), 369

## OC1CCCCC1F

C-F: OC1[CH]CCCC1 + [F] (fluorine atom), 489
O-H: [O]C1CCCCC1F + [H] (hydrogen atom), 453
C-H: OC1CCC[CH]C1F + [H] (hydrogen atom), 420
C-H: OC1[CH]CCCC1F + [H] (hydrogen atom), 419
C-H: OC1CCCC[C]1F + [H] (hydrogen atom), 418
C-H: OC1C[CH]CCC1F + [H] (hydrogen atom), 415
C-H: OC1CC[CH]CC1F + [H] (hydrogen atom), 415
C-O: [OH] (hydroxyl radical) + FC1[CH]CCCC1, 409
C-H: O[C]1CCCCC1F + [H] (hydrogen atom), 396

## OC1CCCCC1S

O-H: [O]C1CCCCC1S + [H] (hydrogen atom), 451
C-H: OC1[CH]CCCC1S + [H] (hydrogen atom), 419
C-H: OC1CC[CH]CC1S + [H] (hydrogen atom), 415
C-H: OC1C[CH]CCC1S + [H] (hydrogen atom), 415
C-H: OC1CCC[CH]C1S + [H] (hydrogen atom), 415
C-O: [OH] (hydroxyl radical) + SC1[CH]CCCC1, 409
C-H: OC1CCCC[C]1S + [H] (hydrogen atom), 396
C-H: O[C]1CCCCC1S + [H] (hydrogen atom), 392
S-H: OC1CCCCC1[S] + [H] (hydrogen atom), 367
C-S: OC1[CH]CCCC1 + [SH] (sulfanyl radical), 325

## OCC1CCCCC1Br

O-H: [O]CC1CCCCC1Br + [H] (hydrogen atom), 439
C-H: OCC1[CH]CCCC1Br + [H] (hydrogen atom), 416
C-H: OCC1CC[CH]CC1Br + [H] (hydrogen atom), 415
C-H: OCC1C[CH]CCC1Br + [H] (hydrogen atom), 414
C-H: OCC1CCCC[C]1Br + [H] (hydrogen atom), 408
C-H: OCC1CCC[CH]C1Br + [H] (hydrogen atom), 403
C-O: [OH] (hydroxyl radical) + [CH2]C1CCCCC1Br, 399
C-H: O[CH]C1CCCCC1Br + [H] (hydrogen atom), 397
C-H: OC[C]1CCCCC1Br + [H] (hydrogen atom), 394
C-C: [CH2]O + BrC1[CH]CCCC1, 349
C-Br: OCC1[CH]CCCC1 + [Br] (bromine atom), 304

## OCC1CCCCC1C(F)(F)F

C-F: OCC1CCCCC1[C](F)F + [F] (fluorine atom), 530
O-H: [O]CC1CCCCC1C(F)(F)F + [H] (hydrogen atom), 440
C-H: OCC1CCC[CH]C1C(F)(F)F + [H] (hydrogen atom), 418
C-C: OCC1[CH]CCCC1 + F[C](F)F, 418
C-H: OCC1[CH]CCCC1C(F)(F)F + [H] (hydrogen atom), 418
C-H: OCC1CCCC[C]1C(F)(F)F + [H] (hydrogen atom), 417
C-H: OCC1CC[CH]CC1C(F)(F)F + [H] (hydrogen atom), 415
C-H: OCC1C[CH]CCC1C(F)(F)F + [H] (hydrogen atom), 415
C-H: OC[C]1CCCCC1C(F)(F)F + [H] (hydrogen atom), 413
C-H: O[CH]C1CCCCC1C(F)(F)F + [H] (hydrogen atom), 399
C-O: [OH] (hydroxyl radical) + [CH2]C1CCCCC1C(F)(F)F, 398
C-C: [CH2]O + FC(F)(F)C1[CH]CCCC1, 357

## OCC1CCCCC1C1CC1

C-H: OCC1CCCCC1C1[CH]C1 + [H] (hydrogen atom), 456
C-H: OCC1CCCCC1[C]1CC1 + [H] (hydrogen atom), 445
O-H: [O]CC1CCCCC1C1CC1 + [H] (hydrogen atom), 438
C-H: OCC1CCC[CH]C1C1CC1 + [H] (hydrogen atom), 417
C-H: OCC1CC[CH]CC1C1CC1 + [H] (hydrogen atom), 415
C-H: OCC1[CH]CCCC1C1CC1 + [H] (hydrogen atom), 414
C-H: OCC1C[CH]CCC1C1CC1 + [H] (hydrogen atom), 414
C-C: OCC1[CH]CCCC1 + [CH]1CC1, 410
C-H: OC[C]1CCCCC1C1CC1 + [H] (hydrogen atom), 410
C-H: OCC1CCCC[C]1C1CC1 + [H] (hydrogen atom), 405
C-H: O[CH]C1CCCCC1C1CC1 + [H] (hydrogen atom), 396
C-O: [OH] (hydroxyl radical) + [CH2]C1CCCCC1C1CC1, 395
C-C: [CH2]O + [CH]1CCCCC1C1CC1, 359

## OCC1CCCCC1CO

O-H: [O]CC1CCCCC1CO + [H] (hydrogen atom), 438
C-H: OCC1[CH]CCCC1CO + [H] (hydrogen atom), 415
C-H: OCC1C[CH]CCC1CO + [H] (hydrogen atom), 414
C-H: OC[C]1CCCCC1CO + [H] (hydrogen atom), 406
C-O: [OH] (hydroxyl radical) + [CH2]C1CCCCC1CO, 399
C-H: O[CH]C1CCCCC1CO + [H] (hydrogen atom), 395
C-C: [CH2]O + OCC1[CH]CCCC1, 364